A distorted molecule: computed positions (Å) and forces (kJ/mol/Å, ±0.9); atoms in the order of the SMILES, hydrogens last

Cc1ccc(BCC(C)C)cc1

Energy above the relaxed shape: 735.5 kJ/mol

atom	x (Å)	y (Å)	z (Å)	Fx (kJ/mol/Å)	Fy (kJ/mol/Å)	Fz (kJ/mol/Å)
C1	-1.839	3.314	-3.297	535.4	173.4	-4.9
C2	-1.274	2.181	-2.520	-176.7	607.4	659.7
C3	-1.102	2.380	-1.030	1.3	250.5	-423.3
C4	-0.653	1.268	-0.388	-105.8	426.4	625.5
C5	-0.551	0.046	-0.830	197.0	-477.2	-467.3
B6	0.002	-1.222	0.018	-246.0	477.6	-45.6
C7	-0.113	-1.187	1.520	332.5	180.5	280.0
C8	1.076	-2.096	2.104	-394.2	-44.9	239.3
C9	2.391	-1.583	1.777	243.8	-313.7	-439.3
C10	0.816	-2.370	3.665	2126.3	653.3	-581.9
C11	-0.666	-0.036	-2.379	121.5	-177.3	956.6
C12	-1.126	0.973	-2.966	-121.2	150.6	-990.2
H13	-1.344	4.338	-3.072	-38.0	-159.0	33.0
H14	-2.797	3.561	-3.228	-413.8	13.4	29.5
H15	-1.500	3.219	-4.294	-31.1	-37.2	-140.3
H16	-1.150	3.487	-0.570	0.3	-282.0	-98.4
H17	-0.599	1.514	0.757	37.2	-97.1	-177.6
H18	0.195	-2.109	-0.563	97.6	-301.0	-167.2
H19	0.040	-0.100	2.095	-58.8	-243.8	-166.2
H20	-1.092	-1.526	1.780	-66.6	-49.0	41.0
H21	0.957	-3.056	1.678	-4.8	-103.0	-89.5
H22	3.237	-2.191	2.137	-53.5	-28.0	17.0
H23	2.583	-1.737	0.517	-62.9	77.8	316.3
H24	2.692	-0.649	2.030	6.3	309.3	66.1
H25	1.228	-1.216	4.048	-152.2	-263.4	-40.7
H26	0.041	-2.478	3.971	-1581.4	-291.6	605.6
H27	1.793	-2.913	4.118	-274.9	37.5	-89.1
H28	-0.531	-0.924	-2.749	80.5	-450.5	-226.3
H29	-1.224	0.959	-4.195	2.1	-39.1	278.2